## Calculated heats of reaction (gas phase, 298.15 K, ±0.7 kcal/mol)

| reaction | heat of reaction (kcal/mol) | ΔG (kcal/mol) |
| --- | --- | --- |
| CN(CCl)c1ccnnn1 + Cl (hydrogen chloride) → CN(C)c1ccnnn1 + ClCl (chlorine) | 31.0 | 29.8 |
| CN(C)c1nnncc1Cl + Cl (hydrogen chloride) → CN(C)c1ccnnn1 + ClCl (chlorine) | 23.8 | 22.7 |
| CN(C)c1cc(Cl)nnn1 + Cl (hydrogen chloride) → CN(C)c1ccnnn1 + ClCl (chlorine) | 29.7 | 29.4 |
| CN(C)c1cc([N+](=O)[O-])nnn1 + O (water) → CN(C)c1ccnnn1 + O[N+](=O)[O-] (nitric acid) | 25.6 | 24.5 |
| O=CCC1CCC=CC1CO + [H][H] (hydrogen) → OCCC1CCC=CC1CO | -15.2 | -6.6 |
| OCCC1(Cl)CCC=CC1CO + Cl (hydrogen chloride) → OCCC1CCC=CC1CO + ClCl (chlorine) | 31.7 | 31.1 |
| OCCC1CCC(Br)CC1CO → OCCC1CCC=CC1CO + Br (hydrogen bromide) | 15.4 | 4.8 |
| O=CC1C=CCCC1CCO + [H][H] (hydrogen) → OCCC1CCC=CC1CO | -16.5 | -7.3 |
| ClC1COc2cncnc21 + Cl (hydrogen chloride) → c1ncc2c(n1)CCO2 + ClCl (chlorine) | 27.1 | 26.5 |
| Clc1ncnc2c1OCC2 + Cl (hydrogen chloride) → c1ncc2c(n1)CCO2 + ClCl (chlorine) | 29.8 | 29.4 |
| O=[N+]([O-])c1ncnc2c1OCC2 + O (water) → c1ncc2c(n1)CCO2 + O[N+](=O)[O-] (nitric acid) | 24.1 | 23.3 |
| O=[N+]([O-])c1ncc2c(n1)CCO2 + O (water) → c1ncc2c(n1)CCO2 + O[N+](=O)[O-] (nitric acid) | 25.1 | 23.9 |
| CC(C)c1[nH]c(-c2ccc(Cl)cc2)cc1[N+](=O)[O-] + O (water) → CC(C)c1ccc(-c2ccc(Cl)cc2)[nH]1 + O[N+](=O)[O-] (nitric acid) | 32.0 | 30.1 |
| CC(C)(Cl)c1ccc(-c2ccc(Cl)cc2)[nH]1 + Cl (hydrogen chloride) → CC(C)c1ccc(-c2ccc(Cl)cc2)[nH]1 + ClCl (chlorine) | 32.9 | 31.9 |
| CC(C)c1cc([N+](=O)[O-])c(-c2ccc(Cl)cc2)[nH]1 + O (water) → CC(C)c1ccc(-c2ccc(Cl)cc2)[nH]1 + O[N+](=O)[O-] (nitric acid) | 29.4 | 27.7 |
| CC(C)c1ccc(-c2ccc(Cl)cc2Cl)[nH]1 + Cl (hydrogen chloride) → CC(C)c1ccc(-c2ccc(Cl)cc2)[nH]1 + ClCl (chlorine) | 28.0 | 27.2 |